Calculated electron affinities of radicals (isolated molecules, 298.15 K, from a machine-learned potential, ±1.8 kJ/mol)

radical: anion, electron affinity (kJ/mol)
OC([S])C1CCC1: OC([S-])C1CCC1, 241
OC([S])C1CC1: OC([S-])C1CC1, 242
OC([S])c1ccco1: OC([S-])c1ccco1, 255
OC([S])S: OC([S-])S, 260
OC([S])C1CO1: OC([S-])C1CO1, 260
OC([S])CCl: OC([S-])CCl, 277
OC([S])C(F)F: OC([S-])C(F)F, 285
[O]C(S)S: [O-]C(S)S, 309